**Calculated tautomeric equilibria (isolated molecules, 298.15 K, ±0.5 kcal/mol)**

| tautomer A | tautomer B | ΔH (A to B) (kcal/mol) | ΔG (A to B) (kcal/mol) |
| --- | --- | --- | --- |
| [O-][N+](O)=C=C(O)C(O)CCO | O=C(C[N+](=O)[O-])C(O)CCO | -43.9 | -43.3 |
| O=C(C[NH+]([O-])O)C(O)=CCO | O=C(C[N+](=O)[O-])C(O)CCO | -24.7 | -23.4 |
| O=[N+]([O-])CC(O)C(O)=CCO | O=C(C[N+](=O)[O-])C(O)CCO | -6.9 | -6.4 |
| O=C(CCO)C(O)C=[N+]([O-])O | O=C(C[N+](=O)[O-])C(O)CCO | -9.2 | -9.2 |
| CSCOC=[N+]([O-])O | CSCOC[N+](=O)[O-] | -15.3 | -15.2 |
| C=C1Nc2ccc([N+](=O)[O-])cc2N1 | Cc1nc2ccc([N+](=O)[O-])cc2[nH]1 | -20.0 | -19.7 |
| Cc1nc2cc([N+](=O)[O-])ccc2[nH]1 | Cc1nc2ccc([N+](=O)[O-])cc2[nH]1 | -0.1 | -0.2 |
| COC(O)=C(C)OO | COC(=O)C(C)OO | -30.6 | -29.1 |